Conformers, calculated (isolated molecules, atoms numbered as in the SMILES, hydrogens last, from a machine-learned potential, ±0.004 eV)

C[C@@H]1CC[C@@H]([C@H](C)c2cocn2)[C@@H](C(C)(C)C)C1:

| conformer | shape | energy above the lowest (eV) |
| --- | --- | --- |
| 1 | C4-C5-C6-C7 60°; C5-C6-C8-C9 122°; C5-C13-C14-C15 -41°; C1 on C2 axial; C6 on C5 axial; C14 on C13 equatorial | 0.000 |
| 2 | C4-C5-C6-C7 -46°; C5-C6-C8-C9 26°; C5-C13-C14-C15 160°; C1 on C2 equatorial; C6 on C5 equatorial; C14 on C13 axial | 0.009 |
| 3 | C4-C5-C6-C7 -46°; C5-C6-C8-C9 -134°; C5-C13-C14-C15 -84°; C1 on C2 equatorial; C6 on C5 equatorial; C14 on C13 axial | 0.024 |
| 4 | C4-C5-C6-C7 48°; C5-C6-C8-C9 2°; C5-C13-C14-C15 -153°; C1 on C2 axial; C6 on C5 axial; C14 on C13 equatorial | 0.052 |
| 5 | C4-C5-C6-C7 -25°; C5-C6-C8-C9 45°; C5-C13-C14-C15 -45°; C1 on C2 axial; C6 on C5 axial; C14 on C13 equatorial | 0.095 |

C[C@@H]1CC[C@@H]([C@H](C)c2cocn2)[C@H](C(C)(C)C)C1:

| conformer | shape | energy above the lowest (eV) |
| --- | --- | --- |
| 1 | C4-C5-C6-C7 60°; C5-C6-C8-C9 124°; C5-C13-C14-C15 82°; C1 on C2 equatorial; C6 on C5 equatorial; C14 on C13 equatorial | 0.000 |
| 2 | C4-C5-C6-C7 58°; C5-C6-C8-C9 121°; C5-C13-C14-C15 -161°; C1 on C2 equatorial; C6 on C5 equatorial; C14 on C13 equatorial | 0.000 |
| 3 | C4-C5-C6-C7 -50°; C5-C6-C8-C9 -110°; C5-C13-C14-C15 66° | 0.020 |
| 4 | C4-C5-C6-C7 -53°; C5-C6-C8-C9 89°; C5-C13-C14-C15 65° | 0.072 |

C[Si](C)(C)[C@@H](C(=O)c1ccncn1)[C@@]12CCS[C@H]1CCN2:

| conformer | shape | energy above the lowest (eV) |
| --- | --- | --- |
| 1 | C1-Si2-C5-C6 33°; Si2-C5-C6-O7 72°; C5-C6-C8-C9 -174°; Si2-C5-C14-C15 52° | 0.000 |
| 2 | C1-Si2-C5-C6 174°; Si2-C5-C6-O7 72°; C5-C6-C8-C9 -177°; Si2-C5-C14-C15 98° | 0.072 |
| 3 | C1-Si2-C5-C6 -69°; Si2-C5-C6-O7 69°; C5-C6-C8-C9 165°; Si2-C5-C14-C15 -76° | 0.126 |
| 4 | C1-Si2-C5-C6 -109°; Si2-C5-C6-O7 -104°; C5-C6-C8-C9 162°; Si2-C5-C14-C15 58°; hydrogen bond N21-H···N13 2.19 Å | 0.128 |

C[Si](C)(C)[C@@H](C(=O)c1ccncn1)[C@]12CCS[C@@H]1CCN2:

| conformer | shape | energy above the lowest (eV) |
| --- | --- | --- |
| 1 | C1-Si2-C5-C6 -87°; Si2-C5-C6-O7 66°; C5-C6-C8-C9 179°; Si2-C5-C14-C15 -85° | 0.000 |
| 2 | C1-Si2-C5-C6 31°; Si2-C5-C6-O7 64°; C5-C6-C8-C9 -179°; Si2-C5-C14-C15 -84° | 0.083 |
| 3 | C1-Si2-C5-C6 15°; Si2-C5-C6-O7 -100°; C5-C6-C8-C9 160°; Si2-C5-C14-C15 -76° | 0.209 |

CC(=O)CCC(=O)/C=C(/O)CCl:

| conformer | shape | energy above the lowest (eV) |
| --- | --- | --- |
| 1 | C1-C2-C4-C5 -151°; C2-C4-C5-C6 66°; C4-C5-C6-O7 2°; C5-C6-C8-C9 176°; C8-C9-O10-H21 178° | 0.000 |
| 2 | C1-C2-C4-C5 154°; C2-C4-C5-C6 -66°; C4-C5-C6-O7 -4°; C5-C6-C8-C9 -178°; C8-C9-O10-H21 -179° | 0.000 |
| 3 | C1-C2-C4-C5 180°; C2-C4-C5-C6 179°; C4-C5-C6-O7 0°; C5-C6-C8-C9 175°; C8-C9-O10-H21 176° | 0.059 |

C[C@@H]1N(CCO)CO[C@@H]2CCCC[C@@]12CN:

| conformer | shape | energy above the lowest (eV) |
| --- | --- | --- |
| 1 | C2-N3-C4-C5 -155°; N3-C4-C5-O6 53°; C4-C5-O6-H25 -40°; C13-C14-C15-N16 40°; C14-C15-N16-H39 81°; C1 on C2 equatorial; C4 on N3 equatorial; C10 on C9 equatorial; C13 on C14 equatorial; C15 on C14 axial; O8 on C9 equatorial; C15 on C14 axial; C2 on C14 equatorial; hydrogen bond O6-H···N3 2.21 Å | 0.000 |
| 2 | C2-N3-C4-C5 -158°; N3-C4-C5-O6 52°; C4-C5-O6-H25 -38°; C13-C14-C15-N16 -85°; C14-C15-N16-H39 -76°; C1 on C2 equatorial; C4 on N3 equatorial; C10 on C9 equatorial; C13 on C14 equatorial; C15 on C14 axial; O8 on C9 equatorial; C15 on C14 axial; C2 on C14 equatorial; hydrogen bond O6-H···N3 2.21 Å | 0.096 |
| 3 | C2-N3-C4-C5 -176°; N3-C4-C5-O6 -83°; C4-C5-O6-H25 -68°; C13-C14-C15-N16 38°; C14-C15-N16-H39 -61°; C1 on C2 equatorial; C4 on N3 equatorial; C10 on C9 equatorial; C13 on C14 equatorial; C15 on C14 axial; O8 on C9 equatorial; C15 on C14 axial; C2 on C14 equatorial | 0.175 |
| 4 | C2-N3-C4-C5 -105°; N3-C4-C5-O6 -180°; C4-C5-O6-H25 69°; C13-C14-C15-N16 -174°; C14-C15-N16-H39 -163°; C1 on C2 equatorial; C4 on N3 equatorial; C10 on C9 equatorial; C13 on C14 equatorial; C15 on C14 axial; O8 on C9 equatorial; C15 on C14 axial; C2 on C14 equatorial; hydrogen bond N16-H···N3 2.21 Å | 0.209 |
| 5 | C2-N3-C4-C5 -178°; N3-C4-C5-O6 -88°; C4-C5-O6-H25 -179°; C13-C14-C15-N16 -171°; C14-C15-N16-H39 -163°; C1 on C2 equatorial; C4 on N3 equatorial; C10 on C9 equatorial; C13 on C14 equatorial; C15 on C14 axial; O8 on C9 equatorial; C15 on C14 axial; C2 on C14 equatorial; hydrogen bond N16-H···N3 2.21 Å | 0.210 |